# Bond dissociation enthalpy by substituent, computed (gas phase, 298.15 K, from a machine-learned potential, ±0.6 kcal/mol)

substituent: molecule, product, bond dissociation enthalpy (kcal/mol)
- fluoro: CC(=O)CCC(=O)F, C[C]=O + [CH2]CC(=O)F, 84.9
- chloro: CC(=O)CCC(=O)Cl, C[C]=O + [CH2]CC(=O)Cl, 84.9
- 4-cyanophenyl: CC(=O)CCC(=O)c1ccc(C#N)cc1, C[C]=O + [CH2]CC(=O)c1ccc(C#N)cc1, 85.7
- amino: CC(=O)CCC(N)=O, C[C]=O + [CH2]CC(N)=O, 85.7
- dimethylphosphino: CC(=O)CCC(=O)P(C)C, C[C]=O + [CH2]CC(=O)P(C)C, 86.4

- acetyl: CC(=O)Nc1cncc(C(C)=O)c1, CC(=O)Nc1cn[c]c(C(C)=O)c1 + [H], 107.1
- methylthio: CSc1cncc(NC(C)=O)c1, CSc1[c]ncc(NC(C)=O)c1 + [H], 108.3
- mercapto: CC(=O)Nc1cncc(S)c1, CC(=O)Nc1cn[c]c(S)c1 + [H], 108.6
- carboxy: CC(=O)Nc1cncc(C(=O)O)c1, CC(=O)Nc1cn[c]c(C(=O)O)c1 + [H], 109.0
- ethynyl: C#Cc1cncc(NC(C)=O)c1, C#Cc1[c]ncc(NC(C)=O)c1 + [H], 109.4

- acetyl: CC(=O)C(CN)NC(=O)c1ccccc1, CC(=O)[C](CN)NC(=O)c1ccccc1 + [H], 83.2
- methoxycarbonyl: COC(=O)C(CN)NC(=O)c1ccccc1, COC(=O)[C](CN)NC(=O)c1ccccc1 + [H], 85.0
- mercapto: NCC(S)NC(=O)c1ccccc1, NC[C](S)NC(=O)c1ccccc1 + [H], 91.4
- dimethylamino: CN(C)C(CN)NC(=O)c1ccccc1, CN(C)[C](CN)NC(=O)c1ccccc1 + [H], 92.8
- cyclopropyl: NCC(NC(=O)c1ccccc1)C1CC1, NC[C](NC(=O)c1ccccc1)C1CC1 + [H], 94.1